**Calculated bond dissociation enthalpies (isolated molecules, 298.15 K, some bonds left out, machine-learned potential, ±0.6 kcal/mol)**

CC(C)C1CCCC(P(=O)(O)O)C1

bond: radicals formed | bond dissociation enthalpy (kcal/mol)
- O-P: CC(C)C1CCCC([P](=O)O)C1 + [OH] | 120.9
- O-H: CC(C)C1CCCC(P([O])(=O)O)C1 + [H] | 114.5
- C-H: [CH2]C(C)C1CCCC(P(=O)(O)O)C1 + [H] | 101.1
- C-H: CC(C)C1C[CH]CC(P(=O)(O)O)C1 + [H] | 99.0
- C-H: CC(C)C1[CH]CCC(P(=O)(O)O)C1 + [H] | 99.0
- C-H: CC(C)C1[CH]C(P(=O)(O)O)CCC1 + [H] | 98.5
- C-H: CC(C)[C]1CCCC(P(=O)(O)O)C1 + [H] | 97.0
- C-H: CC(C)C1CCC[C](P(=O)(O)O)C1 + [H] | 96.3
- C-H: C[C](C)C1CCCC(P(=O)(O)O)C1 + [H] | 96.3
- C-P: CC(C)C1C[CH]CCC1 + O=[P](O)O | 91.2
- C-C: [CH3] + C[CH]C1CCCC(P(=O)(O)O)C1 | 87.0
- C-C: C[CH]C + O=P(O)(O)C1C[CH]CCC1 | 85.9

CC(C)C1CCCC(S(C)(=O)=O)C1

- C-H: [CH2]S(=O)(=O)C1CCCC(C(C)C)C1 + [H] | 104.2
- C-H: [CH2]C(C)C1CCCC(S(C)(=O)=O)C1 + [H] | 101.4
- C-H: CC(C)C1[CH]CCC(S(C)(=O)=O)C1 + [H] | 99.1
- C-H: CC(C)C1[CH]C(S(C)(=O)=O)CCC1 + [H] | 98.9
- C-H: CC(C)C1C[CH]CC(S(C)(=O)=O)C1 + [H] | 98.9
- C-H: CC(C)C1CC[CH]C(S(C)(=O)=O)C1 + [H] | 98.4
- C-H: CC(C)[C]1CCCC(S(C)(=O)=O)C1 + [H] | 97.0
- C-H: CC(C)C1CCC[C](S(C)(=O)=O)C1 + [H] | 97.0
- C-H: C[C](C)C1CCCC(S(C)(=O)=O)C1 + [H] | 96.4
- C-C: [CH3] + C[CH]C1CCCC(S(C)(=O)=O)C1 | 87.1
- C-C: C[CH]C + CS(=O)(=O)C1C[CH]CCC1 | 85.8
- C-S: CC(C)C1C[CH]CCC1 + C[S](=O)=O | 72.5
- C-S: CC(C)C1CCCC([S](=O)=O)C1 + [CH3] | 70.9